**Geometry (calculated, gas phase, Å, at the energy minimum)**

41
C12H22N6S
S -2.435 0.525 -2.060
H -4.413 -0.639 -1.415
H 3.245 1.485 -0.246
H 1.251 0.116 -0.123
C 3.288 0.589 0.377
C -0.002 1.596 1.601
H -4.545 0.124 -3.014
H -2.032 -2.378 -1.544
C 3.502 1.946 2.469
C 1.871 0.187 0.764
H 3.441 2.866 1.879
H 3.723 -0.209 -0.225
H 3.840 2.991 4.341
H -2.917 -2.640 -4.725
C 2.081 1.529 2.822
C -3.160 -1.656 -4.330
H -4.571 -3.608 -3.302
H -5.641 -2.201 -3.447
C -1.711 -0.433 -0.805
N -1.025 1.171 0.949
H 1.568 2.330 3.354
H 2.123 0.663 3.496
N 1.293 1.185 1.649
C -4.799 -2.629 -2.885
N -1.010 -2.264 0.249
N -0.679 -1.239 0.992
H -2.271 -1.031 -4.365
C -1.089 -0.086 0.380
H 5.150 1.171 1.313
C 4.143 0.867 1.605
H -3.934 -1.203 -4.968
H -0.165 2.486 2.206
H 1.862 -0.795 1.248
N -3.610 -1.788 -2.951
H 5.316 2.528 3.493
H -5.103 -2.755 -1.847
N -1.600 -1.785 -0.847
H 4.244 -0.048 2.198
C -3.903 -0.488 -2.365
H 4.369 1.308 4.342
C 4.302 2.212 3.734

Structure: C[C@H]1CCCN(/C=N\c2nn[nH]c2SCN(C)C)C1